## Geometry, calculated (gas phase, Å, at the energy minimum)

15
C5H7FOS
H 0.9930 -0.6861 2.9430
H 0.2852 0.7496 3.7296
S 0.8807 1.2179 1.4973
H -0.6963 -0.1979 2.5710
H -0.6405 1.0512 -0.8196
C -0.0941 -0.7533 -1.9312
C 0.3032 0.1478 2.8246
H 0.5391 -1.6293 -1.9450
H 1.4942 -0.8457 0.3201
O -0.1992 2.1929 1.2317
C 0.8069 -0.0135 0.2252
H -0.9998 -1.2620 -3.8100
C -0.0110 0.1690 -0.8166
F -1.7445 0.4533 -3.0531
C -0.9169 -0.5939 -2.9670

Structure: C[S@](=O)/C=C/C=C\F

29
C9H16N2OS
H 2.2355 1.7433 1.0601
S -1.7745 0.0291 1.8193
H -2.7180 -2.1467 1.4130
C -1.8502 -1.6449 -0.4130
H 2.0559 -2.2585 2.6902
C 0.0371 -0.1372 -3.2528
H 0.9367 -0.6600 -3.5718
H 0.2624 0.9290 2.5052
H 1.9172 1.8891 -0.6792
H -2.1872 -2.5490 -0.8997
H -0.4750 0.2161 -4.1445
N 0.3071 1.1235 0.3976
C 0.7855 -0.9449 1.6479
C 1.7484 1.2676 0.1983
H -0.6295 -0.0075 -0.7991
H 1.6587 -0.6687 3.5456
C -2.1400 -1.4105 0.8750
C -0.8581 -1.1180 -2.5378
C -0.2983 2.4492 0.4803
C 1.5439 -1.3077 2.6800
H 2.2098 0.2979 0.0349
H 0.3126 0.7103 -2.6283
H -1.3731 2.3588 0.6079
H 0.1129 3.0274 1.3196
H 0.6713 -1.6003 0.7927
C 0.0215 0.3388 1.6083
N -1.0945 -0.8175 -1.2196
H -0.0961 2.9889 -0.4428
O -1.3216 -2.0976 -3.0877

Structure: C=C[C@H](S/C=C\NC(C)=O)N(C)C

48
C15H26N6S
C 1.1830 4.0481 2.2272
C 2.4307 3.3193 1.7315
H -0.3989 3.2785 0.3363
N -0.7070 1.3998 3.8520
S -0.6581 -1.0959 2.8260
H 3.2317 4.0415 1.5678
N -2.3726 -3.8615 -2.1639
N -2.4488 0.6104 2.4096
C -2.5738 -2.4507 -1.8457
C -0.1391 2.5099 3.5258
H 1.1443 0.8985 1.4192
C 2.1569 2.5223 0.4533
C 0.5632 0.8182 -0.6281
C 0.9377 1.6146 0.6137
H -0.3828 0.3116 -0.4186
C -1.1070 -4.3489 -1.6274
C -0.0909 -2.0424 -1.6812
H 1.9687 3.2119 -0.3771
H 1.8798 -0.8003 -0.1458
C 1.1120 -1.1854 -2.1100
C -0.2371 2.4769 1.0626
H -0.1829 -1.9906 -0.5880
C -1.4133 -1.5572 -2.2773
H -2.3698 -3.9765 -3.1710
H 2.7649 2.6367 2.5174
H -2.7066 -2.3717 -0.7638
H 0.3719 1.4992 -1.4649
H 0.8927 4.8320 1.5251
H -1.1626 1.9189 1.1396
H 1.9421 -1.8424 -2.3812
N 0.0671 3.1124 2.3363
H -1.3301 -1.5732 -3.3703
H 0.2461 -3.5988 -3.1278
H 1.0072 -3.9006 -1.5690
H 2.5109 0.2774 -1.3775
H 0.8584 -0.6250 -3.0150
C 1.6016 -0.2202 -1.0323
C 0.1012 -3.5142 -2.0446
N -2.7877 -0.5255 1.7617
H 3.0407 1.9411 0.1898
H -0.9798 -5.3887 -1.9292
H 1.3552 4.5112 3.1977
H -1.6134 -0.5223 -1.9901
C -1.2930 0.4854 3.0356
H 0.2604 3.0846 4.3563
H -1.1912 -4.3365 -0.5369
N -1.9776 -1.5098 1.8609
H -3.5042 -2.1217 -2.3085

Structure: C(=N/c1nnns1)/N1CCC[C@H](CCCC2CCNCC2)C1